Reaction enthalpies from bond strengths (calculated, isolated molecules, 298.15 K, bond dissociation enthalpies in kcal/mol, from a machine-learned potential, ±0.6 kcal/mol):

CC(=O)Oc1c[nH]c(C(F)(F)F)n1 + N -> CC(N)=O + Oc1c[nH]c(C(F)(F)F)n1; broken C-O in CC(=O)Oc1c[nH]c(C(F)(F)F)n1 73.8, N-H in N 107.2; formed C-N in CC(N)=O 98.0, O-H in Oc1c[nH]c(C(F)(F)F)n1 85.7; ΔH 181.0 - 183.7 = -2.7 kcal/mol

CC(=O)Oc1c[nH]c(CN)n1 + S -> CC(=O)OS + NCc1ncc[nH]1; broken O-C in CC(=O)Oc1c[nH]c(CN)n1 105.6, S-H in S 90.9; formed O-S in CC(=O)OS 61.0, C-H in NCc1ncc[nH]1 117.4; ΔH 196.5 - 178.4 = 18.1 kcal/mol